**Reaction enthalpies from bond strengths (calculated, isolated molecules, 298.15 K, bond dissociation enthalpies in kcal/mol, ±0.5 kcal/mol)**

NCC(CO)B(O)O + O (water) -> NCO + OCCB(O)O; broken C-C in NCC(CO)B(O)O 77.5, O-H in O (water) 118.6; formed C-O in NCO 92.4, C-H in OCCB(O)O 95.2; ΔH 196.1 - 187.6 = 8.5 kcal/mol